Calculated enthalpies of isomers (gas phase, 298.15 K)

C9H18F2N4O3 (±0.012 eV)

isomer: enthalpy above the lowest of these (eV)
CO[C@@]1(/C=N/OC(F)F)CC[C@@H](N)[C@@H]1OCNN: 0.000
CO[C@@]1(/C=N/OC(F)F)CC[C@H](N)[C@@H]1OCNN: 0.014
CO[C@@]1(/C=N/OC(F)F)CC[C@H](N)[C@H]1OCNN: 0.068
CO[C@@]1(/C=N/OC(F)F)CC[C@@H](N)[C@H]1OCNN: 0.047

C9H15NO2 (±0.02 eV)

CC(=O)O[C@@H](C#N)CC(C)(C)C: 0.000
CC(=O)CC[C@@](O)(C#N)C(C)C: 0.201
N#C[C@@](O)(CCO)CC1CCC1: 1.319
CC(=O)NCC(=C=O)C(C)(C)C: 0.403
C#CC[C@@H](CN(C)C)OC(C)=O: 2.039

C16H20ClNO3 (±0.013 eV)

C=Cc1ccc(C(=O)OC)c(CO[C@@]2(Cl)CCC[C@@H]2N)c1: 0.000
C=Cc1ccc(C(=O)OC)c(CO[C@@]2(Cl)CCC[C@H]2N)c1: 0.011

C9H10OS (±0.02 eV)

C#CCc1ccc(CCO)s1: 0.968
C#CCCSCc1ccco1: 1.392
C=C/C=C(\O)Cc1cccs1: 0.000
C/C(=C/c1cccs1)[C@@H]1CO1: 0.717

C6H5ClFNO2S (±0.02 eV)

NS(=O)(=O)c1ccc(Cl)cc1F: 0.000
CS(=O)(=O)c1cc(F)cc(Cl)n1: 0.310

C13H17NO2 (±0.011 eV)

C=C[C@@H](CCO)OC/C=C/c1ccncc1: 0.000
C=C[C@@H](CCO)OC/C=C\c1ccncc1: 0.058